## Heats of reaction, computed (gas phase, 298.15 K, ±3 kJ/mol)

| reaction | type | reaction enthalpy (kJ/mol) | Gibbs energy of reaction (kJ/mol) | log10 K |
| --- | --- | --- | --- | --- |
| C=NOC(=O)Cc1ccc(C#N)cc1 + O[N+](=O)[O-] ⇌ C=NOC(=O)Cc1ccc(C#N)cc1[N+](=O)[O-] + O | nitration of the aromatic ring with nitric acid | -111.5 | -103.2 | 18.1 |
| C=NOC(=O)Cc1ccc(C#N)cc1 + C ⇌ C=NOC=O + CCc1ccc(C#N)cc1 | exchange of groups with methane | 26.1 | 14.8 | -2.6 |
| C=NOC(=O)Cc1ccc(C#N)cc1 + O ⇌ C=NOC(=O)Cc1ccc(C(N)=O)cc1 | addition of water to the C≡N bond | -73.5 | -27.7 | 4.9 |
| C=NOC(=O)Cc1ccc(C#N)cc1 + C ⇌ C=NOC(C)=O + Cc1ccc(C#N)cc1 | exchange of groups with methane | 2.2 | -11.5 | 2.0 |
| C=NOC(=O)Cc1ccc(C#N)cc1 + [H][H] ⇌ CNOC(=O)Cc1ccc(C#N)cc1 | hydrogenation of the C=N bond | -93.1 | -57.9 | 10.1 |
| C=NOC(=O)Cc1ccc(C#N)cc1 + ClCl ⇌ C=NOC(=O)C(Cl)c1ccc(C#N)cc1 + Cl | chlorination of a saturated carbon | -101.0 | -100.3 | 17.6 |
| C=NOC(=O)Cc1ccc(C#N)cc1 + ClCl ⇌ C=NOC(=O)Cc1ccc(C#N)c(Cl)c1 + Cl | chlorination of the aromatic ring | -113.3 | -112.2 | 19.7 |
| C=NOC(=O)Cc1ccc(C#N)cc1 + O[N+](=O)[O-] ⇌ C=NOC(=O)Cc1ccc(C#N)c([N+](=O)[O-])c1 + O | nitration of the aromatic ring with nitric acid | -99.5 | -92.3 | 16.2 |
| C=NOC(=O)Cc1ccc(C(F)(F)F)cc1 + O[N+](=O)[O-] ⇌ C=NOC(=O)Cc1ccc(C(F)(F)F)c([N+](=O)[O-])c1 + O | nitration of the aromatic ring with nitric acid | -92.8 | -84.9 | 14.9 |
| C=NOC(=O)Cc1ccc(C(F)(F)F)cc1 + C ⇌ C=NOC(=O)Cc1ccc(C)cc1 + FC(F)F | exchange of groups with methane | 22.6 | 11.6 | -2.0 |
| C=NOC(=O)Cc1ccc(C(F)(F)F)cc1 + ClCl ⇌ C=NOC(=O)C(Cl)c1ccc(C(F)(F)F)cc1 + Cl | chlorination of a saturated carbon | -101.9 | -101.1 | 17.7 |
| C=NOC(=O)Cc1ccc(C(F)(F)F)cc1 + [H][H] ⇌ CNOC(=O)Cc1ccc(C(F)(F)F)cc1 | hydrogenation of the C=N bond | -93.4 | -58.1 | 10.2 |
| C=NOC(=O)Cc1ccc(C(F)(F)F)cc1 + ClCl ⇌ C=NOC(=O)Cc1ccc(C(F)(F)F)c(Cl)c1 + Cl | chlorination of the aromatic ring | -109.7 | -106.0 | 18.6 |
| C=NOC(=O)Cc1ccc(C(F)(F)F)cc1 + C ⇌ C=NOC=O + CCc1ccc(C(F)(F)F)cc1 | exchange of groups with methane | 26.6 | 14.6 | -2.6 |
| C=NOC(=O)Cc1ccc(C(F)(F)F)cc1 + O[N+](=O)[O-] ⇌ C=NOC(=O)Cc1ccc(C(F)(F)F)cc1[N+](=O)[O-] + O | nitration of the aromatic ring with nitric acid | -114.2 | -105.6 | 18.5 |
| C=NOC(=O)Cc1ccc(C(F)(F)F)cc1 + ClCl ⇌ C=NOC(=O)Cc1ccc(C(F)(F)F)cc1Cl + Cl | chlorination of the aromatic ring | -121.5 | -118.4 | 20.7 |
| C=NOC(=O)Cc1ccc(C)cc1 + O[N+](=O)[O-] ⇌ C=NOC(=O)Cc1ccc(C)cc1[N+](=O)[O-] + O | nitration of the aromatic ring with nitric acid | -123.1 | -114.3 | 20.0 |
| C=NOC(=O)Cc1ccc(C)cc1 + ClCl ⇌ C=NOC(=O)Cc1ccc(C)c(Cl)c1 + Cl | chlorination of the aromatic ring | -127.3 | -121.7 | 21.3 |
| C=NOC(=O)Cc1ccc(C)cc1 + C ⇌ C=NOC=O + CCc1ccc(C)cc1 | exchange of groups with methane | 29.2 | 18.1 | -3.2 |
| C=NOC(=O)Cc1ccc(C)cc1 + ClCl ⇌ C=NOC(=O)Cc1ccc(CCl)cc1 + Cl | chlorination of a saturated carbon | -114.1 | -109.6 | 19.2 |
| C=NOC(=O)Cc1ccc(C)cc1 + ClCl ⇌ C=NOC(=O)Cc1ccc(C)cc1Cl + Cl | chlorination of the aromatic ring | -125.7 | -123.2 | 21.6 |
| C=NOC(=O)Cc1ccc(C)cc1 + [H][H] ⇌ CNOC(=O)Cc1ccc(C)cc1 | hydrogenation of the C=N bond | -94.6 | -59.3 | 10.4 |
| C=NOC(=O)Cc1ccc(C)cc1 + O[N+](=O)[O-] ⇌ C=NOC(=O)Cc1ccc(C)c([N+](=O)[O-])c1 + O | nitration of the aromatic ring with nitric acid | -120.4 | -112.4 | 19.7 |
| C=NOC(=O)Cc1ccc(C)cc1 + ClCl ⇌ C=NOC(=O)C(Cl)c1ccc(C)cc1 + Cl | chlorination of a saturated carbon | -105.4 | -104.8 | 18.4 |
| C=NOC(=O)Cc1ccc(Cl)cc1 + C ⇌ C=NOC=O + CCc1ccc(Cl)cc1 | exchange of groups with methane | 27.8 | 16.5 | -2.9 |
| C=NOC(=O)Cc1ccc(Cl)cc1 + C ⇌ C=NOC(C)=O + Cc1ccc(Cl)cc1 | exchange of groups with methane | 3.9 | -9.7 | 1.7 |
| C=NOC(=O)Cc1ccc(Cl)cc1 + [H][H] ⇌ CNOC(=O)Cc1ccc(Cl)cc1 | hydrogenation of the C=N bond | -93.8 | -58.5 | 10.3 |
| C=NOC(=O)Cc1ccc(Cl)cc1 + O[N+](=O)[O-] ⇌ C=NOC(=O)Cc1ccc(Cl)cc1[N+](=O)[O-] + O | nitration of the aromatic ring with nitric acid | -116.0 | -107.7 | 18.9 |
| C=NOC(=O)Cc1ccc(Cl)cc1 + ClCl ⇌ C=NOC(=O)C(Cl)c1ccc(Cl)cc1 + Cl | chlorination of a saturated carbon | -103.5 | -102.9 | 18.0 |
| C=NOC(=O)Cc1ccc(Cl)cc1 + ClCl ⇌ C=NOC(=O)Cc1ccc(Cl)cc1Cl + Cl | chlorination of the aromatic ring | -122.1 | -119.3 | 20.9 |
| C=NOC(=O)Cc1ccc(Cl)cc1 + ClCl ⇌ C=NOC(=O)Cc1ccc(Cl)c(Cl)c1 + Cl | chlorination of the aromatic ring | -114.5 | -111.1 | 19.5 |
| C=NOC(=O)Cc1ccc(Cl)cc1 + O[N+](=O)[O-] ⇌ C=NOC(=O)Cc1ccc(Cl)c([N+](=O)[O-])c1 + O | nitration of the aromatic ring with nitric acid | -99.2 | -92.4 | 16.2 |
| C=NOC(=O)Cc1ccc(F)cc1 + ClCl ⇌ C=NOC(=O)Cc1ccc(F)cc1Cl + Cl | chlorination of the aromatic ring | -122.0 | -119.4 | 20.9 |
| C=NOC(=O)Cc1ccc(F)cc1 + ClCl ⇌ C=NOC(=O)Cc1ccc(F)c(Cl)c1 + Cl | chlorination of the aromatic ring | -112.1 | -109.0 | 19.1 |
| C=NOC(=O)Cc1ccc(F)cc1 + ClCl ⇌ C=NOC(=O)C(Cl)c1ccc(F)cc1 + Cl | chlorination of a saturated carbon | -104.2 | -103.4 | 18.1 |
| C=NOC(=O)Cc1ccc(F)cc1 + C ⇌ C=NOC(C)=O + Cc1ccc(F)cc1 | exchange of groups with methane | 4.5 | -8.9 | 1.6 |
| C=NOC(=O)Cc1ccc(F)cc1 + O[N+](=O)[O-] ⇌ C=NOC(=O)Cc1ccc(F)cc1[N+](=O)[O-] + O | nitration of the aromatic ring with nitric acid | -116.3 | -108.3 | 19.0 |
| C=NOC(=O)Cc1ccc(F)cc1 + O[N+](=O)[O-] ⇌ C=NOC(=O)Cc1ccc(F)c([N+](=O)[O-])c1 + O | nitration of the aromatic ring with nitric acid | -98.8 | -92.0 | 16.1 |
| C=NOC(=O)Cc1ccc(F)cc1 + C ⇌ C=NOC=O + CCc1ccc(F)cc1 | exchange of groups with methane | 28.3 | 17.3 | -3.0 |
| C=NOC(=O)Cc1ccc(F)cc1 + [H][H] ⇌ CNOC(=O)Cc1ccc(F)cc1 | hydrogenation of the C=N bond | -93.7 | -58.8 | 10.3 |
| C=NOC(=O)Cc1ccc(OC)cc1 + C ⇌ C=NOC=O + CCc1ccc(OC)cc1 | exchange of groups with methane | 30.0 | 18.8 | -3.3 |
| C=NOC(=O)Cc1ccc(OC)cc1 + [H][H] ⇌ CNOC(=O)Cc1ccc(OC)cc1 | hydrogenation of the C=N bond | -94.4 | -59.0 | 10.3 |
| C=NOC(=O)Cc1ccc(OC)cc1 + ClCl ⇌ C=NOC(=O)Cc1ccc(OC)cc1Cl + Cl | chlorination of the aromatic ring | -124.9 | -121.9 | 21.4 |
| C=NOC(=O)Cc1ccc(OC)cc1 + C ⇌ C=NOC(C)=O + COc1ccc(C)cc1 | exchange of groups with methane | 6.3 | -7.4 | 1.3 |
| C=NOC(=O)Cc1ccc(OC)cc1 + O[N+](=O)[O-] ⇌ C=NOC(=O)Cc1ccc(OC)cc1[N+](=O)[O-] + O | nitration of the aromatic ring with nitric acid | -123.5 | -114.9 | 20.1 |
| C=NOC(=O)Cc1ccc(OC)cc1 + O[N+](=O)[O-] ⇌ C=NOC(=O)Cc1ccc(OC)c([N+](=O)[O-])c1 + O | nitration of the aromatic ring with nitric acid | -103.5 | -99.4 | 17.4 |
| C=NOC(=O)Cc1ccc(OC)cc1 + ClCl ⇌ C=NOC(=O)C(Cl)c1ccc(OC)cc1 + Cl | chlorination of a saturated carbon | -106.4 | -105.5 | 18.5 |
| C=NOC(=O)Cc1ccc(OC)cc1 + ClCl ⇌ C=NOC(=O)Cc1ccc(OC)c(Cl)c1 + Cl | chlorination of the aromatic ring | -115.8 | -114.7 | 20.1 |
| C=NOC(=O)Cc1ccc([N+](=O)[O-])cc1 + O[N+](=O)[O-] ⇌ C=NOC(=O)Cc1ccc([N+](=O)[O-])cc1[N+](=O)[O-] + O | nitration of the aromatic ring with nitric acid | -110.4 | -101.9 | 17.9 |
| C=NOC(=O)Cc1ccc([N+](=O)[O-])cc1 + ClCl ⇌ C=NOC(=O)C(Cl)c1ccc([N+](=O)[O-])cc1 + Cl | chlorination of a saturated carbon | -100.6 | -99.7 | 17.5 |
| C=NOC(=O)Cc1ccc([N+](=O)[O-])cc1 + C ⇌ C=NOC=O + CCc1ccc([N+](=O)[O-])cc1 | exchange of groups with methane | 25.7 | 14.2 | -2.5 |
| C=NOC(=O)Cc1ccc([N+](=O)[O-])cc1 + 3 [H][H] ⇌ C=NOC(=O)Cc1ccc(N)cc1 + 2 O | reduction of the nitro group with hydrogen | -457.0 | -444.0 | 77.8 |
| C=NOC(=O)Cc1ccc([N+](=O)[O-])cc1 + ClCl ⇌ C=NOC(=O)Cc1ccc([N+](=O)[O-])cc1Cl + Cl | chlorination of the aromatic ring | -119.7 | -116.7 | 20.4 |
| C=NOC(=O)Cc1ccc([N+](=O)[O-])cc1 + ClCl ⇌ C=NOC(=O)Cc1ccc([N+](=O)[O-])c(Cl)c1 + Cl | chlorination of the aromatic ring | -93.0 | -90.2 | 15.8 |
| C=NOC(=O)Cc1ccc([N+](=O)[O-])cc1 + O[N+](=O)[O-] ⇌ C=NOC(=O)Cc1ccc([N+](=O)[O-])c([N+](=O)[O-])c1 + O | nitration of the aromatic ring with nitric acid | -81.3 | -73.9 | 13.0 |
| C=NOC(=O)Cc1ccc([N+](=O)[O-])cc1 + C ⇌ C=NOC(C)=O + Cc1ccc([N+](=O)[O-])cc1 | exchange of groups with methane | 1.8 | -12.3 | 2.2 |
| C=NOC(=O)Cc1ccco1 + O[N+](=O)[O-] ⇌ C=NOC(=O)Cc1ccc([N+](=O)[O-])o1 + O | nitration of the aromatic ring with nitric acid | -109.5 | -102.5 | 18.0 |
| C=NOC(=O)Cc1ccco1 + ClCl ⇌ C=NOC(=O)Cc1ccc(Cl)o1 + Cl | chlorination of the aromatic ring | -110.4 | -107.5 | 18.8 |
| C=NOC(=O)Cc1ccco1 + C ⇌ C=NOC=O + CCc1ccco1 | exchange of groups with methane | 22.9 | 15.6 | -2.7 |
| C=NOC(=O)Cc1ccco1 + O[N+](=O)[O-] ⇌ C=NOC(=O)Cc1occc1[N+](=O)[O-] + O | nitration of the aromatic ring with nitric acid | -121.4 | -111.4 | 19.5 |
| C=NOC(=O)Cc1ccco1 + [H][H] ⇌ CNOC(=O)Cc1ccco1 | hydrogenation of the C=N bond | -92.9 | -55.9 | 9.8 |
| C=NOC(=O)Cc1ccco1 + ClCl ⇌ C=NOC(=O)C(Cl)c1ccco1 + Cl | chlorination of a saturated carbon | -99.4 | -96.6 | 16.9 |
| C=NOC(=O)Cc1ccco1 + C ⇌ C=NOC(C)=O + Cc1ccco1 | exchange of groups with methane | -2.3 | -9.9 | 1.7 |
| C=NOC(=O)Cc1ccco1 + ClCl ⇌ C=NOC(=O)Cc1occc1Cl + Cl | chlorination of the aromatic ring | -112.3 | -108.9 | 19.1 |
| C=NOC(=O)Cc1cccs1 + ClCl ⇌ C=NOC(=O)Cc1sccc1Cl + Cl | chlorination of the aromatic ring | -120.2 | -115.6 | 20.3 |
| C=NOC(=O)Cc1cccs1 + O[N+](=O)[O-] ⇌ C=NOC(=O)Cc1sccc1[N+](=O)[O-] + O | nitration of the aromatic ring with nitric acid | -125.4 | -115.3 | 20.2 |
| C=NOC(=O)Cc1cccs1 + C ⇌ C=NOC=O + CCc1cccs1 | exchange of groups with methane | 24.6 | 16.5 | -2.9 |
| C=NOC(=O)Cc1cccs1 + ClCl ⇌ C=NOC(=O)Cc1cc(Cl)cs1 + Cl | chlorination of the aromatic ring | -114.8 | -109.9 | 19.3 |
| C=NOC(=O)Cc1cccs1 + C ⇌ C=NOC(C)=O + Cc1cccs1 | exchange of groups with methane | 0.6 | -8.9 | 1.6 |
| C=NOC(=O)Cc1cccs1 + [H][H] ⇌ CNOC(=O)Cc1cccs1 | hydrogenation of the C=N bond | -94.2 | -56.6 | 9.9 |
| C=NOC(=O)Cc1cccs1 + O[N+](=O)[O-] ⇌ C=NOC(=O)Cc1ccc([N+](=O)[O-])s1 + O | nitration of the aromatic ring with nitric acid | -111.7 | -102.9 | 18.0 |
| C=NOC(=O)Cc1cccs1 + ClCl ⇌ C=NOC(=O)C(Cl)c1cccs1 + Cl | chlorination of a saturated carbon | -103.7 | -100.8 | 17.7 |
| CC#CC=NOC(=O)CB(O)O + C ⇌ C#CC + CC=NOC(=O)CB(O)O | exchange of groups with methane | 19.3 | 15.1 | -2.6 |
| CC#CC=NOC(=O)CB(O)O + [H][H] ⇌ CC=CC=NOC(=O)CB(O)O | hydrogenation of the C#C bond to C=C | -178.8 | -138.2 | 24.2 |
| CC#CC=NOC(=O)CB(O)O + C ⇌ CC#CC=NOC=O + CCB(O)O | exchange of groups with methane | 58.6 | 45.1 | -7.9 |
| CC#CC=NOC(=O)CB(O)O + ClCl ⇌ CC#CC=NOC(=O)C(Cl)B(O)O + Cl | chlorination of a saturated carbon | -91.3 | -88.1 | 15.4 |
| CC#CC=NOC(=O)CB(O)O + ClCl ⇌ O=C(CB(O)O)ON=CC#CCCl + Cl | chlorination of a saturated carbon | -88.6 | -84.4 | 14.8 |
| CC#CC=NOC(=O)CB(O)O + [H][H] ⇌ CC#CCNOC(=O)CB(O)O | hydrogenation of the C=N bond | -67.9 | -30.3 | 5.3 |
| CC#CC=NOC(=O)C[SiH3] + ClCl ⇌ O=C(C[SiH3])ON=CC#CCCl + Cl | chlorination of a saturated carbon | -94.5 | -90.4 | 15.8 |
| CC#CC=NOC(=O)C[SiH3] + [H][H] ⇌ CC#CCNOC(=O)C[SiH3] | hydrogenation of the C=N bond | -84.5 | -44.3 | 7.8 |
| CC#CC=NOC(=O)C[SiH3] + ClCl ⇌ CC#CC=NOC(=O)C([SiH3])Cl + Cl | chlorination of a saturated carbon | -94.5 | -91.0 | 15.9 |
| CC#CC=NOC(=O)C[SiH3] + [H][H] ⇌ CC=CC=NOC(=O)C[SiH3] | hydrogenation of the C#C bond to C=C | -182.8 | -142.4 | 24.9 |
| CC#CC=NOC(=O)C[SiH3] + C ⇌ CC#CC=NOC(C)=O + C[SiH3] | exchange of groups with methane | 4.3 | -0.7 | 0.1 |
| CC#CC=NOC(=O)Cc1ccc(C)cc1 + C ⇌ C#CC + CC=NOC(=O)Cc1ccc(C)cc1 | exchange of groups with methane | 18.5 | 15.1 | -2.6 |
| CC#CC=NOC(=O)Cc1ccc(C)cc1 + O[N+](=O)[O-] ⇌ CC#CC=NOC(=O)Cc1ccc(C)c([N+](=O)[O-])c1 + O | nitration of the aromatic ring with nitric acid | -129.2 | -116.5 | 20.4 |
| CC#CC=NOC(=O)Cc1ccc(C)cc1 + ClCl ⇌ Cc1ccc(CC(=O)ON=CC#CCCl)cc1 + Cl | chlorination of a saturated carbon | -92.7 | -88.0 | 15.4 |
| CC#CC=NOC(=O)Cc1ccc(C)cc1 + O[N+](=O)[O-] ⇌ CC#CC=NOC(=O)Cc1ccc(C)cc1[N+](=O)[O-] + O | nitration of the aromatic ring with nitric acid | -119.7 | -111.5 | 19.5 |
| CC#CC=NOC(=O)Cc1ccc(C)cc1 + C ⇌ CC#CC=NOC(C)=O + Cc1ccc(C)cc1 | exchange of groups with methane | 8.5 | -5.7 | 1.0 |
| CC#CC=NOC(=O)Cc1ccc(C)cc1 + [H][H] ⇌ CC=CC=NOC(=O)Cc1ccc(C)cc1 | hydrogenation of the C#C bond to C=C | -179.9 | -140.4 | 24.6 |
| CC#CC=NOC(=O)Cc1ccc(C)cc1 + [H][H] ⇌ CC#CCNOC(=O)Cc1ccc(C)cc1 | hydrogenation of the C=N bond | -86.1 | -46.9 | 8.2 |
| CC#CC=NOC(=O)Cc1ccc(C)cc1 + ClCl ⇌ CC#CC=NOC(=O)Cc1ccc(C)c(Cl)c1 + Cl | chlorination of the aromatic ring | -129.0 | -121.4 | 21.3 |